**Bond lengths and angles of C#CN(C1CCC1)[C@@](CSC)(O[C@@H]1CCC[C@@H]2C[C@@H]21)S(N)(=O)=O (computed, gas phase, atoms numbered as in the SMILES, hydrogens last)**

| bond | length (Å) |
| --- | --- |
| C1#C2 | 1.207 |
| C2-N3 | 1.354 |
| N3-C4 | 1.470 |
| C4-C5 | 1.535 |
| C5-C6 | 1.548 |
| C6-C7 | 1.546 |
| N3-C8 | 1.450 |
| C8-C9 | 1.527 |
| C9-S10 | 1.814 |
| S10-C11 | 1.804 |
| C8-O12 | 1.390 |
| O12-C13 | 1.447 |
| C13-C14 | 1.517 |
| C14-C15 | 1.522 |
| C15-C16 | 1.525 |
| C16-C17 | 1.521 |
| C17-C18 | 1.503 |
| C18-C19 | 1.501 |
| C8-S20 | 1.898 |
| S20-N21 | 1.627 |
| S20=O22 | 1.433 |
| S20=O23 | 1.425 |
| C7-C4 | 1.541 |
| C19-C13 | 1.507 |
| C19-C17 | 1.515 |

| angle | value (degrees) |
| --- | --- |
| C1-C2-N3 | 175.5 |
| C2-N3-C4 | 114.6 |
| C2-N3-C8 | 115.2 |
| C4-N3-C8 | 116.3 |
| N3-C4-C5 | 118.2 |
| N3-C4-C7 | 120.9 |
| C5-C4-C7 | 88.9 |
| C4-C5-C6 | 87.3 |
| C5-C6-C7 | 88.3 |
| C6-C7-C4 | 87.2 |
| N3-C8-C9 | 111.2 |
| N3-C8-O12 | 107.6 |
| N3-C8-S20 | 108.9 |
| C9-C8-O12 | 112.6 |